**Proton affinities of C=CCC=CCS(C)=O, computed (isolated molecules, 298.15 K, from a machine-learned potential, ±2 kJ/mol)**

| ion formed | atom | proton affinity (kJ/mol) |
| --- | --- | --- |
| C=CCC=CCS(C)=[OH+] | O | 904 |